Electron affinities of radicals, computed (gas phase, 298.15 K, ±0.5 kcal/mol)

radical: anion | electron affinity (kcal/mol)
[C]#CCCC(CC=O)C(=O)OC: [C-]#CCCC(CC=O)C(=O)OC | 74.4
C#CCC[C](CC=O)C(=O)OC: C#CCC[C-](CC=O)C(=O)OC | 49.1
C#CCCC([CH]C=O)C(=O)OC: C#CCCC([CH-]C=O)C(=O)OC | 51.5
CC(Cc1ccncc1)OC(=O)[CH]Cl: CC(Cc1ccncc1)OC(=O)[CH-]Cl | 51.7
[CH2]S(=O)(=O)C(C)(N)O: [CH2-]S(=O)(=O)C(C)(N)O | 56.8
O=C1OC(O)C[C]1c1ccccc1: O=C1OC(O)C[C-]1c1ccccc1 | 50.9